Electron affinities of radicals, calculated (isolated molecules, 298.15 K, from a machine-learned potential, ±0.03 eV)

radical: anion; electron affinity (eV)
[CH2]C(=O)Nc1cc2cccc([N+](=O)[O-])c2[nH]1: [CH2-]C(=O)Nc1cc2cccc([N+](=O)[O-])c2[nH]1; 2.562
CC(=O)[N]c1cc2cccc([N+](=O)[O-])c2[nH]1: CC(=O)[N-]c1cc2cccc([N+](=O)[O-])c2[nH]1; 3.043
CC(=O)NC1=Cc2cccc([N+](=O)[O-])c2[N]1: CC(=O)Nc1cc2cccc([N+](=O)[O-])c2[n-]1; 3.197
[CH2]C(=O)Nc1cccc2cc(C#N)[nH]c12: [CH2-]C(=O)Nc1cccc2cc(C#N)[nH]c12; 2.673
CC(=O)[N]c1cccc2cc(C#N)[nH]c12: CC(=O)[N-]c1cccc2cc(C#N)[nH]c12; 3.178
CC(=O)Nc1cccc2c1[N]C(C#N)=C2: CC(=O)Nc1cccc2cc(C#N)[n-]c12; 3.361
[CH2]C(=O)Nc1cccc2cc(C(=O)O)[nH]c12: [CH2-]C(=O)Nc1cccc2cc(C(=O)O)[nH]c12; 2.463
CC(=O)[N]c1cccc2cc(C(=O)O)[nH]c12: CC(=O)[N-]c1cccc2cc(C(=O)O)[nH]c12; 3.028
CC(=O)Nc1cccc2cc(C([O])=O)[nH]c12: CC(=O)Nc1cccc2cc(C(=O)[O-])[nH]c12; 3.982
CC(=O)Nc1cccc2c1[N]C(C(=O)O)=C2: CC(=O)Nc1cccc2cc(C(=O)O)[n-]c12; 3.123
[CH2]C(=O)Nc1cccc2cc(C(C)=O)[nH]c12: [CH2-]C(=O)Nc1cccc2cc(C(C)=O)[nH]c12; 2.528
CC(=O)[N]c1cccc2cc(C(C)=O)[nH]c12: CC(=O)[N-]c1cccc2cc(C(C)=O)[nH]c12; 2.987
[CH2]C(=O)c1cc2cccc(NC(C)=O)c2[nH]1: [CH2-]C(=O)c1cc2cccc(NC(C)=O)c2[nH]1; 2.425
CC(=O)Nc1cccc2c1[N]C(C(C)=O)=C2: CC(=O)Nc1cccc2cc(C(C)=O)[n-]c12; 3.101